Bond strengths of N#Cc1cccc(-c2ccccc2)c1, computed (isolated molecules, 298.15 K, machine-learned potential, ±0.6 kcal/mol)

bond	radicals formed	bond dissociation enthalpy (kcal/mol)
C-C	[C]#N + [c]1cccc(-c2ccccc2)c1	133.7
C-C	N#Cc1c[c]ccc1 + phenyl radical, [c]1ccccc1	118.6
C-H	N#Cc1[c]ccc(-c2ccccc2)c1 + hydrogen atom, [H]	114.9
C-H	N#Cc1c[c]cc(-c2ccccc2)c1 + hydrogen atom, [H]	113.3
C-H	N#Cc1cc[c]c(-c2ccccc2)c1 + hydrogen atom, [H]	113.0
C-H	N#Cc1cccc(-c2[c]cccc2)c1 + hydrogen atom, [H]	112.7
C-H	N#Cc1cccc(-c2c[c]ccc2)c1 + hydrogen atom, [H]	112.8
C-H	N#Cc1cccc(-c2cc[c]cc2)c1 + hydrogen atom, [H]	113.1
C-H	N#Cc1[c]c(-c2ccccc2)ccc1 + hydrogen atom, [H]	114.4